Computed conformers (isolated molecules, atoms numbered as in the SMILES, hydrogens last, from a machine-learned potential, ±0.1 kcal/mol)

COCCSC(=O)Cc1ccc(F)cc1:

conformer,shape,ΔE (kcal/mol)
1,C1-O2-C3-C4 -174°; O2-C3-C4-S5 68°; C3-C4-S5-C6 82°; C4-S5-C6-O7 4°; S5-C6-C8-C9 98°,0.00
2,C1-O2-C3-C4 -178°; O2-C3-C4-S5 -177°; C3-C4-S5-C6 -82°; C4-S5-C6-O7 -3°; S5-C6-C8-C9 -102°,0.23
3,C1-O2-C3-C4 -177°; O2-C3-C4-S5 -178°; C3-C4-S5-C6 -84°; C4-S5-C6-O7 2°; S5-C6-C8-C9 98°,0.42
4,C1-O2-C3-C4 81°; O2-C3-C4-S5 -178°; C3-C4-S5-C6 80°; C4-S5-C6-O7 4°; S5-C6-C8-C9 95°,0.67

COCSC(=O)COC(C)=O:

conformer,shape,ΔE (kcal/mol)
1,C1-O2-C3-S4 -71°; O2-C3-S4-C5 100°; C3-S4-C5-O6 8°; S4-C5-C7-O8 18°; C5-C7-O8-C9 74°,0.00
2,C1-O2-C3-S4 72°; O2-C3-S4-C5 -99°; C3-S4-C5-O6 -2°; S4-C5-C7-O8 -167°; C5-C7-O8-C9 68°,0.30
3,C1-O2-C3-S4 -73°; O2-C3-S4-C5 102°; C3-S4-C5-O6 -3°; S4-C5-C7-O8 -7°; C5-C7-O8-C9 -85°,0.69
4,C1-O2-C3-S4 -73°; O2-C3-S4-C5 100°; C3-S4-C5-O6 1°; S4-C5-C7-O8 -174°; C5-C7-O8-C9 72°,0.83

COCSC(=O)COC(F)(F)F:

conformer,shape,ΔE (kcal/mol)
1,C1-O2-C3-S4 72°; O2-C3-S4-C5 -102°; C3-S4-C5-O6 -2°; S4-C5-C7-O8 -17°; C5-C7-O8-C9 -97°,0.00
2,C1-O2-C3-S4 72°; O2-C3-S4-C5 -102°; C3-S4-C5-O6 1°; S4-C5-C7-O8 -15°; C5-C7-O8-C9 152°,0.27
3,C1-O2-C3-S4 72°; O2-C3-S4-C5 -101°; C3-S4-C5-O6 2°; S4-C5-C7-O8 -167°; C5-C7-O8-C9 91°,0.94
4,C1-O2-C3-S4 72°; O2-C3-S4-C5 -100°; C3-S4-C5-O6 -3°; S4-C5-C7-O8 170°; C5-C7-O8-C9 -91°,1.10
5,C1-O2-C3-S4 73°; O2-C3-S4-C5 -99°; C3-S4-C5-O6 -4°; S4-C5-C7-O8 169°; C5-C7-O8-C9 170°,1.51

COCSC(=O)Cc1ccc(Cl)cc1:

conformer,shape,ΔE (kcal/mol)
1,C1-O2-C3-S4 71°; O2-C3-S4-C5 -99°; C3-S4-C5-O6 -7°; S4-C5-C7-C8 -93°; C5-C7-C8-C9 104°,0.00
2,C1-O2-C3-S4 72°; O2-C3-S4-C5 -101°; C3-S4-C5-O6 2°; S4-C5-C7-C8 100°; C5-C7-C8-C9 70°,0.51
3,C1-O2-C3-S4 173°; O2-C3-S4-C5 -87°; C3-S4-C5-O6 -1°; S4-C5-C7-C8 99°; C5-C7-C8-C9 -110°,2.97

COCSC(C)=O:

conformer,shape,ΔE (kcal/mol)
1,C1-O2-C3-S4 73°; O2-C3-S4-C5 -100°; C3-S4-C5-C6 176°,0.00
2,C1-O2-C3-S4 73°; O2-C3-S4-C5 -102°; C3-S4-C5-C6 -178°,0.05
3,C1-O2-C3-S4 72°; O2-C3-S4-C5 -101°; C3-S4-C5-C6 178°,0.06

COc1ccc(CC(=O)SC)cc1:

conformer,shape,ΔE (kcal/mol)
1,C1-O2-C3-C4 -179°; C5-C6-C7-C8 -72°; C6-C7-C8-O9 80°; C7-C8-S10-C11 176°,0.00
2,C1-O2-C3-C4 -1°; C5-C6-C7-C8 106°; C6-C7-C8-O9 84°; C7-C8-S10-C11 176°,0.00
3,C1-O2-C3-C4 178°; C5-C6-C7-C8 -103°; C6-C7-C8-O9 -81°; C7-C8-S10-C11 -176°,0.01
4,C1-O2-C3-C4 -180°; C5-C6-C7-C8 97°; C6-C7-C8-O9 80°; C7-C8-S10-C11 176°,0.02